Tautomeric equilibria (computed, isolated molecules, 298.15 K, ±2 kJ/mol)

| tautomer A | tautomer B | ΔH (A to B) (kJ/mol) | ΔG (A to B) (kJ/mol) |
| --- | --- | --- | --- |
| C=C(O)Nc1cocc1C(N)=O | CC(=O)Nc1cocc1C(N)=O | -113 | -115 |
| CC(O)=Nc1cocc1C(N)=O | CC(=O)Nc1cocc1C(N)=O | -55 | -58 |
| CC(O)=Nc1cocc1C(=N)O | CC(=O)Nc1cocc1C(N)=O | -108 | -111 |
| C=C(O)Nc1cocc1C(=N)O | CC(=O)Nc1cocc1C(N)=O | -172 | -176 |
| CC(O)=Nc1cocc1C1CC1 | CC(=O)Nc1cocc1C1CC1 | -50 | -53 |
| C=C(O)Nc1cocc1C1CC1 | CC(=O)Nc1cocc1C1CC1 | -106 | -108 |
| C=C(O)Nc1cocc1C=O | CC(=O)Nc1cocc1C=O | -112 | -113 |
| CC(O)=Nc1cocc1C=O | CC(=O)Nc1cocc1C=O | -65 | -66 |
| CC(O)=Nc1cocc1CO | CC(=O)Nc1cocc1CO | -51 | -53 |
| C=C(O)Nc1cocc1CO | CC(=O)Nc1cocc1CO | -112 | -114 |
| C=C(O)Nc1cocc1F | CC(=O)Nc1cocc1F | -108 | -108 |
| CC(O)=Nc1cocc1F | CC(=O)Nc1cocc1F | -48 | -51 |
| C=C(O)Nc1cocc1O | CC(=O)Nc1cocc1O | -108 | -109 |
| CC(=O)NC1=COCC1=O | CC(=O)Nc1cocc1O | 24 | 26 |
| CC(O)=Nc1cocc1O | CC(=O)Nc1cocc1O | -50 | -50 |
| CC(O)=NC1=COCC1=O | CC(=O)Nc1cocc1O | -12 | -14 |
| C=C(O)NC1=COCC1=S | CC(=O)Nc1cocc1S | -123 | -125 |
| C=C(O)Nc1cocc1S | CC(=O)Nc1cocc1S | -107 | -108 |
| CC(=O)NC1=COCC1=S | CC(=O)Nc1cocc1S | -9 | -10 |
| CC(O)=NC1=COCC1=S | CC(=O)Nc1cocc1S | -66 | -71 |
| C=C(O)Nc1cocc1[N+](=O)[O-] | CC(=O)Nc1cocc1[N+](=O)[O-] | -111 | -112 |
| CC(O)=Nc1cocc1[N+](=O)[O-] | CC(=O)Nc1cocc1[N+](=O)[O-] | -62 | -64 |